## Electron affinities of radicals, computed (gas phase, 298.15 K, ±0.5 kcal/mol)

| radical | anion | electron affinity (kcal/mol) |
| --- | --- | --- |
| c1n[nH]c2c1[N]CCC2 | c1n[nH]c2c1[N-]CCC2 | 22.8 |
| [NH]c1cscc1Br | [NH-]c1cscc1Br | 38.9 |
| C1=N[N]C2=C1NCCC2 | c1n[n-]c2c1NCCC2 | 46.3 |
| [CH2]C(=O)Oc1cccc(CCC(C)C)c1 | [CH2-]C(=O)Oc1cccc(CCC(C)C)c1 | 50.9 |
| CC(C)[CH]C(=O)C=CCCl | CC(C)[CH-]C(=O)C=CCCl | 51.1 |
| CC[N]C(=O)c1cccc(C(N)=O)c1 | CC[N-]C(=O)c1cccc(C(N)=O)c1 | 73.2 |
| CCNC(=O)c1cccc(C([NH])=O)c1 | CCNC(=O)c1cccc(C([NH-])=O)c1 | 76.2 |